Conformers (calculated, gas phase, atoms numbered as in the SMILES, hydrogens last, machine-learned potential, ±0.1 kcal/mol)

NN[C@H]1S[C@H]2CCC[C@]2(CC2SCCCCCS2)[C@@H]1O

conformer	shape	ΔE (kcal/mol)
1	H21-N1-N2-C3 -42°; N1-N2-C3-S4 50°; C8-C9-C10-C11 -71°; C9-C10-C11-S12 123°; C9-C19-O20-H46 -176°	0.00
2	H21-N1-N2-C3 158°; N1-N2-C3-S4 66°; C8-C9-C10-C11 -91°; C9-C10-C11-S12 79°; C9-C19-O20-H46 -75°	2.14
3	H21-N1-N2-C3 156°; N1-N2-C3-S4 159°; C8-C9-C10-C11 -95°; C9-C10-C11-S12 53°; C9-C19-O20-H46 175°	2.43
4	H21-N1-N2-C3 -34°; N1-N2-C3-S4 157°; C8-C9-C10-C11 -42°; C9-C10-C11-S12 168°; C9-C19-O20-H46 -61°	2.81
5	H21-N1-N2-C3 160°; N1-N2-C3-S4 163°; C8-C9-C10-C11 -43°; C9-C10-C11-S12 178°; C9-C19-O20-H46 78°	3.03

NN[C@H]1S[C@H]2CCC[C@@]2(CC2SCCCCCS2)[C@@H]1O

conformer	shape	ΔE (kcal/mol)
1	H21-N1-N2-C3 -34°; N1-N2-C3-S4 70°; C8-C9-C10-C11 170°; C9-C10-C11-S12 -167°; C9-C19-O20-H46 -175°	0.00
2	H21-N1-N2-C3 159°; N1-N2-C3-S4 74°; C8-C9-C10-C11 170°; C9-C10-C11-S12 -167°; C9-C19-O20-H46 -173°	0.60
3	H21-N1-N2-C3 -34°; N1-N2-C3-S4 69°; C8-C9-C10-C11 -69°; C9-C10-C11-S12 -103°; C9-C19-O20-H46 -170°	1.38
4	H21-N1-N2-C3 -87°; N1-N2-C3-S4 -47°; C8-C9-C10-C11 -52°; C9-C10-C11-S12 108°; C9-C19-O20-H46 -169°	1.65
5	H21-N1-N2-C3 -87°; N1-N2-C3-S4 -47°; C8-C9-C10-C11 77°; C9-C10-C11-S12 167°; C9-C19-O20-H46 -171°	2.95

NN[C@H]1SCCN1B(O/C=N\c1ccccc1)OC(F)(F)F

conformer	shape	ΔE (kcal/mol)
1	H23-N1-N2-C3 157°; N1-N2-C3-S4 171°; C6-N7-B8-O9 -173°; N7-B8-O9-C10 -165°; B8-O9-C10-N11 146°	0.00
2	H23-N1-N2-C3 -159°; N1-N2-C3-S4 -57°; C6-N7-B8-O9 -178°; N7-B8-O9-C10 -33°; B8-O9-C10-N11 168°	0.54
3	H23-N1-N2-C3 -44°; N1-N2-C3-S4 58°; C6-N7-B8-O9 -176°; N7-B8-O9-C10 -158°; B8-O9-C10-N11 168°	0.99
4	H23-N1-N2-C3 -36°; N1-N2-C3-S4 55°; C6-N7-B8-O9 -170°; N7-B8-O9-C10 -155°; B8-O9-C10-N11 43°	1.01
5	H23-N1-N2-C3 -93°; N1-N2-C3-S4 70°; C6-N7-B8-O9 -172°; N7-B8-O9-C10 -161°; B8-O9-C10-N11 157°	2.57

NN[C@H]1SCN[C@H]2CCCC[C@H]12

conformer	shape	ΔE (kcal/mol)
1	H13-N1-N2-C3 -31°; N1-N2-C3-S4 62°; N2 on C3 equatorial; C8 on C7 equatorial; C11 on C12 equatorial; N6 on C7 equatorial; C3 on C12 equatorial	0.00
2	H13-N1-N2-C3 159°; N1-N2-C3-S4 68°; N2 on C3 equatorial; C8 on C7 equatorial; C11 on C12 equatorial; N6 on C7 equatorial; C3 on C12 equatorial	0.98
3	H13-N1-N2-C3 34°; N1-N2-C3-S4 -56°	1.71
4	H13-N1-N2-C3 -32°; N1-N2-C3-S4 -76°; N2 on C3 equatorial; C8 on C7 equatorial; C11 on C12 equatorial; N6 on C7 equatorial; C3 on C12 equatorial	2.85

NN[C@H]1SCN[C@H]2CCCC[C@@H]12

conformer	shape	ΔE (kcal/mol)
1	H13-N1-N2-C3 -32°; N1-N2-C3-S4 62°; N2 on C3 equatorial; C8 on C7 equatorial; C11 on C12 axial; N6 on C7 axial; C3 on C12 equatorial	0.00
2	H13-N1-N2-C3 160°; N1-N2-C3-S4 69°; N2 on C3 equatorial; C8 on C7 equatorial; C11 on C12 axial; N6 on C7 axial; C3 on C12 equatorial	1.08
3	H13-N1-N2-C3 -31°; N1-N2-C3-S4 165°; N2 on C3 equatorial; C8 on C7 equatorial; C11 on C12 axial; N6 on C7 axial; C3 on C12 equatorial	2.42
4	H13-N1-N2-C3 -24°; N1-N2-C3-S4 -46°; N2 on C3 equatorial; C8 on C7 equatorial; C11 on C12 axial; N6 on C7 axial; C3 on C12 equatorial	5.48
5	H13-N1-N2-C3 163°; N1-N2-C3-S4 64°	6.11

NN[C@H]1SCN[C@@H]2CCCC[C@H]21

conformer	shape	ΔE (kcal/mol)
1	H13-N1-N2-C3 -34°; N1-N2-C3-S4 54°; N2 on C3 axial; C8 on C7 equatorial; C11 on C12 equatorial; N6 on C7 equatorial; C3 on C12 equatorial	0.00
2	H13-N1-N2-C3 -33°; N1-N2-C3-S4 139°; N2 on C3 axial; C8 on C7 equatorial; C11 on C12 equatorial; N6 on C7 equatorial; C3 on C12 equatorial	3.36
3	H13-N1-N2-C3 -79°; N1-N2-C3-S4 69°; N2 on C3 axial; C8 on C7 equatorial; C11 on C12 equatorial; N6 on C7 equatorial; C3 on C12 equatorial	3.96
4	H13-N1-N2-C3 81°; N1-N2-C3-S4 -58°; N2 on C3 axial; C8 on C7 equatorial; C11 on C12 equatorial; N6 on C7 equatorial; C3 on C12 equatorial	5.54
5	H13-N1-N2-C3 -35°; N1-N2-C3-S4 -66°; N2 on C3 axial; C8 on C7 equatorial; C11 on C12 equatorial; N6 on C7 equatorial; C3 on C12 equatorial	7.12